Calculated isomers (gas phase, 298.15 K, from a machine-learned potential, ±0.2 kcal/mol)

C11H17N5:

| isomer | relative enthalpy (kcal/mol) |
| --- | --- |
| C(=N\[C@H]1C[C@H]2CCCC[C@H]2N1)/c1c[nH]nn1 | 0.0 |
| C(=N/[C@H]1C[C@@H]2CCCC[C@@H]2N1)/c1c[nH]nn1 | 2.0 |
| C(=N/[C@H]1C[C@@H]2CCCC[C@H]2N1)/c1c[nH]nn1 | 2.2 |
| C(=N/[C@H]1C[C@H]2CCCC[C@@H]2N1)/c1c[nH]nn1 | 2.5 |

C6H9FN2O2:

| isomer | relative enthalpy (kcal/mol) |
| --- | --- |
| C=C[C@H](N/C=C\CF)[N+](=O)[O-] | 0.0 |
| C=C[C@H](N/C=C/CF)[N+](=O)[O-] | 0.1 |